Calculated conformers of C=C/C=C\OCc1ccco1 (isolated molecules, atoms numbered as in the SMILES, hydrogens last, machine-learned potential, ±0.4 kJ/mol)

conformer: shape, energy above the lowest (kJ/mol)
- 1: C1-C2-C3-C4 180°; C3-C4-O5-C6 178°; C4-O5-C6-C7 -67°; O5-C6-C7-C8 111°, 0.0
- 2: C1-C2-C3-C4 178°; C3-C4-O5-C6 168°; C4-O5-C6-C7 -69°; O5-C6-C7-C8 107°, 0.0
- 3: C1-C2-C3-C4 180°; C3-C4-O5-C6 -176°; C4-O5-C6-C7 -70°; O5-C6-C7-C8 -92°, 0.7
- 4: C1-C2-C3-C4 179°; C3-C4-O5-C6 169°; C4-O5-C6-C7 176°; O5-C6-C7-C8 -103°, 3.0
- 5: C1-C2-C3-C4 179°; C3-C4-O5-C6 169°; C4-O5-C6-C7 176°; O5-C6-C7-C8 -5°, 5.3